## Computed isomers of C12H11ClO (gas phase, 298.15 K, ±0.2 kcal/mol)

isomer	enthalpy above the lowest of these (kcal/mol)
C=C/C=C(/Cl)C(=O)c1ccc(C)cc1	1.7
C=C/C=C(\Cl)C(=O)c1ccc(C)cc1	0.0